Calculated deprotonation enthalpies (isolated molecules, 298.15 K, from a machine-learned potential, ±2 kJ/mol):

C=C[SiH2]CNC(C)=O

| ion formed | atom | deprotonation enthalpy (kJ/mol) |
| --- | --- | --- |
| C=C[SiH2]C[N-]C(C)=O | N | 1482 |
| C=C[SiH2]CNC([CH2-])=O | C | 1561 |

C[Si](C)(C)C1C=C1C(N)=O

| ion formed | atom | deprotonation enthalpy (kJ/mol) |
| --- | --- | --- |
| C[Si](C)(C)C1C=C1C([NH-])=O | N | 1470 |

OCc1c[nH]c(Cl)c1

| ion formed | atom | deprotonation enthalpy (kJ/mol) |
| --- | --- | --- |
| OCc1c[n-]c(Cl)c1 | N | 1424 |
| [O-]Cc1c[nH]c(Cl)c1 | O | 1557 |

CC(C)(C)CC(N)C(=O)O

| ion formed | atom | deprotonation enthalpy (kJ/mol) |
| --- | --- | --- |
| CC(C)(C)CC(N)C(=O)[O-] | O | 1417 |
| CC(C)(C)C[C-](N)C(=O)O | C | 1526 |

CCOC1CCC(C(C)=O)C(OCC)(C(N)=O)C1

| ion formed | atom | deprotonation enthalpy (kJ/mol) |
| --- | --- | --- |
| [CH2-]C(=O)C1CCC(OCC)CC1(OCC)C(N)=O | C | 1465 |
| CCOC1CCC(C(C)=O)C(OCC)(C([NH-])=O)C1 | N | 1477 |
| CCOC1CC[C-](C(C)=O)C(OCC)(C(N)=O)C1 | C | 1479 |

CC(=O)NCC=CC(=O)COC(C)=O

| ion formed | atom | deprotonation enthalpy (kJ/mol) |
| --- | --- | --- |
| CC(=O)NCC=CC(=O)[CH-]OC(C)=O | C | 1431 |
| CC(=O)[N-]CC=CC(=O)COC(C)=O | N | 1456 |
| [CH2-]C(=O)OCC(=O)C=CCNC(C)=O | C | 1468 |
| [CH2-]C(=O)NCC=CC(=O)COC(C)=O | C | 1529 |